A distorted molecule: computed positions (Å), displacements from the relaxed shape (Å), forces (kcal/mol/Å, ±0.2) and work on the way back, half of force times distance (kcal/mol); atoms in the order of the SMILES, hydrogens last

CO[C@@H]1C=CCC[C@@H]1C1CCC1

atom x y z dx dy dz Fx Fy Fz work
C1 0.940 -2.254 -2.038 0.010 0.028 -0.004 -7.7 -37.1 -25.5 0.5
O2 0.123 -1.447 -1.282 -0.020 -0.036 -0.026 -8.0 19.0 12.1 0.4
C3 0.788 -0.917 -0.171 -0.059 -0.050 -0.029 45.2 36.8 11.0 2.4
C4 1.253 -1.913 0.849 0.012 0.013 -0.007 -8.1 -8.5 -19.0 0.0
C5 0.586 -2.116 1.965 0.009 0.010 -0.032 -8.0 -27.9 52.6 1.0
C6 -0.623 -1.328 2.412 0.006 0.006 0.005 -13.7 -12.6 -3.3 0.1
C7 -1.175 -0.483 1.272 0.007 0.019 0.016 -9.1 -17.5 -8.7 0.3
C8 -0.058 0.155 0.477 -0.007 -0.029 -0.022 2.6 18.4 26.9 0.6
C9 -0.523 1.198 -0.500 0.034 0.011 0.014 -45.6 -29.9 -18.3 1.1
C10 -1.185 2.493 -0.005 0.021 0.000 -0.009 -18.1 9.7 19.4 0.3
C11 -0.524 3.267 -1.170 0.000 0.029 -0.005 20.7 -58.3 15.5 0.9
C12 0.480 2.006 -1.248 0.013 -0.053 0.027 -3.9 33.3 -58.7 1.7
H13 1.174 -3.180 -1.486 0.002 0.023 0.012 -0.2 2.7 -7.8 0.0
H14 0.343 -2.503 -2.945 -0.008 0.028 -0.026 14.6 -0.2 13.1 0.2
H15 1.884 -1.803 -2.344 0.020 -0.004 -0.002 0.9 8.5 1.2 0.0
H16 1.735 -0.371 -0.477 -0.021 0.010 0.047 -17.9 -12.7 -8.0 0.1
H17 2.104 -2.535 0.639 -0.003 0.002 0.006 5.6 -1.5 -3.9 0.0
H18 0.941 -2.929 2.668 0.014 -0.041 -0.015 -8.4 25.3 -17.9 0.4
H19 -0.369 -0.694 3.248 -0.019 -0.012 0.007 9.4 7.7 7.7 0.1
H20 -1.416 -1.990 2.839 -0.024 0.020 0.041 13.8 5.4 -11.7 0.4
H21 -1.735 -1.130 0.601 -0.012 0.016 0.042 -0.6 -5.2 -4.7 0.1
H22 -1.907 0.230 1.603 -0.019 -0.012 -0.028 -3.1 12.9 9.4 0.2
H23 0.567 0.702 1.237 -0.006 -0.022 0.013 -1.5 -11.5 -14.5 0.0
H24 -1.216 0.693 -1.239 0.006 -0.001 -0.014 14.3 12.4 15.9 0.1
H25 -0.784 2.787 0.984 -0.009 0.003 0.022 0.2 -1.1 -10.2 0.1
H26 -2.291 2.544 0.079 0.001 0.008 0.006 15.0 -3.7 -2.9 0.0
H27 -0.109 4.219 -0.992 0.010 -0.008 -0.022 9.3 23.5 4.7 0.1
H28 -1.142 3.252 -2.027 0.035 -0.033 0.008 -15.9 4.4 -19.9 0.4
H29 0.783 1.693 -2.302 0.004 -0.041 -0.036 -5.6 5.9 34.3 0.7
H30 1.328 2.226 -0.650 -0.025 -0.008 0.011 23.5 1.9 11.0 0.2

Sum of the work: 12.5 kcal/mol. Energy above the relaxed shape: 12.6 kcal/mol